## Calculated geometry (isolated molecules, Å, at the energy minimum)

36
C10H22NO2P
H 1.24 3.87 -2.02
C -1.11 -0.42 2.45
H 0.39 -4.17 -1.68
N 0.22 -1.68 -2.56
H 1.09 3.71 -0.27
C -1.03 -0.22 -0.07
H 1.58 -3.19 -0.80
H -1.30 -2.35 -1.35
H -1.73 -2.46 1.03
H -1.77 -0.64 3.28
H -0.36 3.90 -1.29
H 0.85 2.26 1.47
H 2.31 0.09 -0.98
C -0.23 -2.15 -1.28
P 0.51 1.63 -1.48
H -1.22 1.88 0.12
C 0.41 1.26 1.38
H 0.10 1.02 3.50
O -2.47 -1.84 1.02
O -0.02 -1.23 -0.20
H 2.63 1.66 -0.22
C 0.64 3.45 -1.23
C -1.89 -0.55 1.15
C -0.48 0.96 2.58
H 1.23 0.54 1.35
H -1.27 1.71 2.65
H 0.16 -3.81 0.05
C 0.52 -3.41 -0.90
H 2.87 1.45 -1.97
C 2.25 1.17 -1.12
H -2.74 0.14 1.17
H -0.22 -0.80 -2.80
H -1.67 -0.23 -0.96
H -0.32 -1.18 2.44
H 1.22 -1.51 -2.54
C -0.39 1.16 0.08
SMILES: C[C@H](N)O[C@H]1[C@@H](O)CCC[C@H]1P(C)C

38
C14H22N2
N -0.93 0.33 -0.23
H -2.92 0.62 -0.69
H -3.38 -1.61 3.65
H -3.01 -2.77 -1.14
C -0.56 1.45 -1.08
C -2.83 -0.93 1.69
H 4.49 3.16 -0.49
C -3.10 -2.52 -0.09
C 4.20 0.69 -0.07
C -3.58 -3.46 0.82
H -2.16 -0.66 -1.64
H 2.18 -0.94 0.13
H 0.96 2.91 -1.31
H 4.39 0.25 -1.06
C 0.74 2.08 -0.64
C 1.88 1.07 -0.63
C -2.22 -0.22 -0.63
H -0.48 1.13 -2.14
H -0.19 -1.53 0.34
H 0.21 -1.07 -1.32
H -4.05 -3.87 2.87
H 0.63 2.49 0.37
H -1.36 2.19 -1.04
C -3.31 -1.87 2.60
C -2.73 -1.25 0.34
H -2.53 0.05 2.03
H 5.11 1.19 0.26
C 3.53 2.81 -0.86
H 3.65 2.58 -1.94
H -3.86 -4.44 0.47
H 3.99 -0.11 0.63
C -3.68 -3.14 2.16
C 1.44 -0.14 0.19
H 1.36 0.16 1.24
C 0.11 -0.69 -0.29
H 2.06 0.74 -1.67
N 3.11 1.66 -0.09
H 2.82 3.63 -0.76
SMILES: CN(C)C1CCN(Cc2ccccc2)CC1

24
C9H10N2O3
H 2.74 1.73 -1.26
O 0.36 1.77 -2.35
C -1.20 0.03 -0.53
H -3.14 0.88 1.24
H -2.85 2.27 0.22
H -1.86 0.40 -1.32
H 1.75 -1.92 1.58
C -1.12 1.09 0.55
H 1.60 -1.90 -0.85
C 2.37 -0.05 -0.21
H -1.70 -0.85 -0.12
C 0.14 -0.34 -1.15
C 0.84 0.92 -1.65
C 1.21 -1.04 -0.29
O 3.34 -0.13 0.49
O -0.05 1.45 0.99
C -0.16 -2.59 1.07
H -0.07 -0.94 -2.03
H -2.26 2.29 1.89
N -0.98 -3.40 0.99
C 0.85 -1.53 1.11
N 2.12 0.94 -1.15
H 0.49 -0.72 1.73
C -2.42 1.67 1.02
SMILES: CC(=O)C[C@H]1C(=O)NC(=O)[C@H]1CC#N

18
C8H8OS
O -0.62 1.05 -2.38
C 0.17 -0.06 -2.74
C 0.07 -1.32 -0.21
H -0.44 -0.66 -3.41
C 0.56 -0.88 -1.57
H -1.50 1.08 3.56
C 0.11 1.72 2.28
S 0.92 1.10 0.90
H -1.72 -1.07 2.04
H 0.41 2.66 2.70
C -0.09 -0.31 0.86
H 1.07 0.24 -3.28
H -0.22 1.48 -1.62
H 2.39 -1.96 -0.72
C 1.41 -1.55 -0.86
C -0.99 -0.28 1.89
H -0.64 -2.14 -0.13
C -0.88 0.88 2.70
SMILES: OCC1=C[C@H]1c1cccs1

19
C6H5ClN4OS2
H -1.43 -1.11 1.21
H -1.49 0.80 -1.69
Cl 2.80 0.74 -1.53
N -0.43 2.38 1.04
C -1.28 1.49 -0.89
C -0.52 -0.73 1.64
H 1.22 0.39 1.07
C 0.28 0.07 0.61
C -0.48 1.30 0.21
H -0.78 -0.06 2.46
C 0.62 -0.74 -0.60
S -1.93 3.04 -0.79
N 1.61 -1.42 -2.49
H 0.35 -2.91 1.37
N -1.15 3.38 0.65
N -0.04 -1.79 -0.98
O 0.56 -2.22 -2.14
S 0.42 -2.08 2.41
C 1.66 -0.51 -1.55
SMILES: SC[C@H](c1csnn1)c1nonc1Cl

45
C14H24F3N3Si
N 0.92 3.23 -0.27
H -1.89 2.64 -2.40
C 0.99 -1.21 0.58
H -2.27 -1.89 -0.68
F 3.41 -1.22 -1.05
H -3.33 1.65 -2.62
C 0.17 0.68 -1.25
N 2.55 2.08 0.81
C -2.51 1.22 0.40
C 2.01 3.27 0.59
H 0.37 0.67 -2.33
C -1.03 -1.85 1.87
H -3.48 1.64 0.14
H 3.00 -1.89 1.10
C 2.16 -1.38 1.57
H 1.65 -2.88 -0.62
H -1.85 1.27 -3.50
H 2.51 -0.42 1.95
N -0.25 -0.77 1.28
C -0.02 0.20 2.36
H 2.36 4.19 1.00
H 0.61 1.02 2.04
H -1.90 -1.41 2.35
F 1.77 -1.41 -2.44
H -2.67 0.47 1.17
H -0.99 0.61 2.66
C 0.78 1.91 -0.59
H -3.39 -1.14 -1.81
H 0.40 4.03 -0.57
H -0.48 -2.41 2.64
Si -1.71 0.50 -1.12
H -1.91 2.02 0.83
H 1.83 -1.99 2.42
H -1.39 -2.55 1.12
H 0.44 -0.26 3.24
C -2.24 1.62 -2.54
H 0.56 -3.32 0.67
C -2.34 -1.21 -1.52
C 1.75 1.26 0.06
C 0.76 -2.56 -0.09
H -0.08 -2.54 -0.79
F 2.82 0.45 -2.26
H -1.80 -1.64 -2.36
C 2.34 -0.58 -1.55
C 1.35 -0.12 -0.47
SMILES: CN(C)C(C)(C)[C@]1(C(F)(F)F)c2nc[nH]c2[C@@H]1[Si](C)(C)C